# Calculated conformers (gas phase, atoms numbered as in the SMILES, hydrogens last, ±0.4 kJ/mol)

## CNCOC(=O)c1ccccc1

conformer: shape | energy above the lowest (kJ/mol)
1: C1-N2-C3-O4 -58°; N2-C3-O4-C5 -71°; C3-O4-C5-O6 0°; O4-C5-C7-C8 -1° | 0.00
2: C1-N2-C3-O4 63°; N2-C3-O4-C5 -179°; C3-O4-C5-O6 1°; O4-C5-C7-C8 0° | 6.95
3: C1-N2-C3-O4 -156°; N2-C3-O4-C5 -71°; C3-O4-C5-O6 0°; O4-C5-C7-C8 177° | 16.11

## C=C(/C=C\CCl)CC(C)=O

1: C1-C2-C3-C4 56°; C3-C4-C5-Cl6 -105°; C1-C2-C7-C8 -107°; C2-C7-C8-C9 -167° | 0.00
2: C1-C2-C3-C4 43°; C3-C4-C5-Cl6 -102°; C1-C2-C7-C8 108°; C2-C7-C8-C9 -83° | 1.51
3: C1-C2-C3-C4 -49°; C3-C4-C5-Cl6 -126°; C1-C2-C7-C8 121°; C2-C7-C8-C9 -49° | 1.79
4: C1-C2-C3-C4 -49°; C3-C4-C5-Cl6 104°; C1-C2-C7-C8 -113°; C2-C7-C8-C9 -179° | 3.44
5: C1-C2-C3-C4 -180°; C3-C4-C5-Cl6 -113°; C1-C2-C7-C8 -111°; C2-C7-C8-C9 33° | 4.31

## C=C(Br)CO/C=C/c1ccc([N+](=O)[O-])cc1

1: C1-C2-C4-O5 -4°; C2-C4-O5-C6 -83°; C4-O5-C6-C7 8°; C6-C7-C8-C9 23°; C10-C11-N12-O13 -180° | 0.00
2: C1-C2-C4-O5 0°; C2-C4-O5-C6 -178°; C4-O5-C6-C7 -1°; C6-C7-C8-C9 -18°; C10-C11-N12-O13 -180° | 0.64
3: C1-C2-C4-O5 -4°; C2-C4-O5-C6 -79°; C4-O5-C6-C7 176°; C6-C7-C8-C9 -163°; C10-C11-N12-O13 -180° | 2.77
4: C1-C2-C4-O5 -118°; C2-C4-O5-C6 -179°; C4-O5-C6-C7 0°; C6-C7-C8-C9 13°; C10-C11-N12-O13 -1° | 4.50
5: C1-C2-C4-O5 136°; C2-C4-O5-C6 -73°; C4-O5-C6-C7 -1°; C6-C7-C8-C9 14°; C10-C11-N12-O13 -1° | 5.10

## C=C(Br)CO/C=C\c1ccc([N+](=O)[O-])cc1

1: C1-C2-C4-O5 -3°; C2-C4-O5-C6 -80°; C4-O5-C6-C7 167°; C6-C7-C8-C9 3°; C10-C11-N12-O13 180° | 0.00
2: C1-C2-C4-O5 -3°; C2-C4-O5-C6 -80°; C4-O5-C6-C7 170°; C6-C7-C8-C9 -176°; C10-C11-N12-O13 1° | 0.03
3: C1-C2-C4-O5 -3°; C2-C4-O5-C6 -82°; C4-O5-C6-C7 163°; C6-C7-C8-C9 4°; C10-C11-N12-O13 178° | 0.18
4: C1-C2-C4-O5 -124°; C2-C4-O5-C6 68°; C4-O5-C6-C7 -167°; C6-C7-C8-C9 6°; C10-C11-N12-O13 1° | 4.07

## CCO/C=C/c1nc(C(=O)O)nc(C(C)(C)C)n1

1: C1-C2-O3-C4 179°; C2-O3-C4-C5 1°; C4-C5-C6-N7 180°; N7-C8-C9-O10 -178°; C8-C9-O11-H26 -1°; hydrogen bond O11-H···N7 1.96 Å | 0.00
2: C1-C2-O3-C4 180°; C2-O3-C4-C5 0°; C4-C5-C6-N7 179°; N7-C8-C9-O10 1°; C8-C9-O11-H26 0°; hydrogen bond O11-H···N12 1.96 Å | 0.66
3: C1-C2-O3-C4 180°; C2-O3-C4-C5 0°; C4-C5-C6-N7 0°; N7-C8-C9-O10 -180°; C8-C9-O11-H26 0°; hydrogen bond O11-H···N7 1.97 Å | 2.90
4: C1-C2-O3-C4 81°; C2-O3-C4-C5 1°; C4-C5-C6-N7 -179°; N7-C8-C9-O10 -180°; C8-C9-O11-H26 0°; hydrogen bond O11-H···N7 1.97 Å | 6.95
5: C1-C2-O3-C4 -178°; C2-O3-C4-C5 -180°; C4-C5-C6-N7 179°; N7-C8-C9-O10 180°; C8-C9-O11-H26 0°; hydrogen bond O11-H···N7 1.97 Å | 6.98

## CCO/C=C\c1nc(C(=O)O)nc(C(C)(C)C)n1

1: C1-C2-O3-C4 -177°; C2-O3-C4-C5 -179°; C4-C5-C6-N7 2°; N7-C8-C9-O10 179°; C8-C9-O11-H26 0°; hydrogen bond O11-H···N7 1.92 Å | 0.00
2: C1-C2-O3-C4 -178°; C2-O3-C4-C5 -179°; C4-C5-C6-N7 1°; N7-C8-C9-O10 180°; C8-C9-O11-H26 0°; hydrogen bond O11-H···N7 1.92 Å | 0.95
3: C1-C2-O3-C4 -79°; C2-O3-C4-C5 172°; C4-C5-C6-N7 2°; N7-C8-C9-O10 -180°; C8-C9-O11-H26 0°; hydrogen bond O11-H···N7 1.93 Å | 1.60
4: C1-C2-O3-C4 79°; C2-O3-C4-C5 -175°; C4-C5-C6-N7 -179°; N7-C8-C9-O10 179°; C8-C9-O11-H26 0°; hydrogen bond O11-H···N7 1.96 Å | 5.90
5: C1-C2-O3-C4 -80°; C2-O3-C4-C5 174°; C4-C5-C6-N7 178°; N7-C8-C9-O10 0°; C8-C9-O11-H26 0°; hydrogen bond O11-H···N12 1.96 Å | 7.43